# Reaction thermochemistry (calculated, isolated molecules, 298.15 K, machine-learned potential, ±0.7 kcal/mol)

| reaction | reaction enthalpy (kcal/mol) | Gibbs energy of reaction (kcal/mol) |
| --- | --- | --- |
| c1nnnc2onnc12 + O[N+](=O)[O-] -> O=[N+]([O-])c1nnnc2onnc12 + O | -17.3 | -16.3 |
| c1nnnc2onnc12 + ClCl -> Clc1nnnc2onnc12 + Cl | -27.4 | -26.9 |